## Electron affinities of radicals, calculated (isolated molecules, 298.15 K, machine-learned potential, ±0.6 kcal/mol)

radical	anion	electron affinity (kcal/mol)
[O]C(=O)c1cnc(C(=O)O)cn1	O=C([O-])c1cnc(C(=O)O)cn1	98.9
O=C([CH]c1ccco1)OP(=O)(O)O	O=C([CH-]c1ccco1)OP(=O)(O)O	65.4
[O]P(=O)(O)OC(=O)Cc1ccco1	O=C(Cc1ccco1)OP(=O)([O-])O	112.0